Reaction thermochemistry, computed (isolated molecules, 298.15 K, machine-learned potential, ±0.6 kcal/mol):

reaction,type,heat of reaction (kcal/mol),Gibbs energy of reaction (kcal/mol),log10 K
CC(=O)NNC(=O)O + water (O) = CC(=O)NN + O=C(O)O,hydrolysis of the C(=O)-N bond,2.4,1.3,-0.9
CC(=O)NNC(=O)O + chlorine (ClCl) = O=C(O)NNC(=O)CCl + hydrogen chloride (Cl),chlorination of a saturated carbon,-25.6,-25.0,18.3
CC(=O)NNC(=O)O + methylamine (CN) = CNC(=O)NNC(C)=O + water (O),condensation of the acid with methylamine,-6.8,-6.2,4.6
CC(=O)NNC(=O)O + methane (C) = ethane (CC) + O=CNNC(=O)O,exchange of groups with methane,9.4,8.8,-6.5
CC(=O)NNC(=O)O + methanol (CO) = COC(=O)NNC(C)=O + water (O),esterification with methanol,-5.0,-3.7,2.7